Conformers, calculated (isolated molecules, atoms numbered as in the SMILES, hydrogens last, from a machine-learned potential, ±0.4 kJ/mol):

Cc1ncc(/C=C/c2nnn[nH]2)c2c1CCCC2:

| conformer | shape | ΔE (kJ/mol) |
| --- | --- | --- |
| 1 | C4-C5-C6-C7 -32°; C6-C7-C8-N9 -3° | 0.0 |
| 2 | C4-C5-C6-C7 31°; C6-C7-C8-N9 1° | 0.8 |
| 3 | C4-C5-C6-C7 -34°; C6-C7-C8-N9 170° | 3.6 |
| 4 | C4-C5-C6-C7 30°; C6-C7-C8-N9 1° | 14.2 |

Cc1ncc(/C=C\c2nnn[nH]2)c2c1CCCC2:

| conformer | shape | ΔE (kJ/mol) |
| --- | --- | --- |
| 1 | C4-C5-C6-C7 65°; C6-C7-C8-N9 177° | 0.0 |
| 2 | C4-C5-C6-C7 -90°; C6-C7-C8-N9 -175° | 0.2 |
| 3 | C4-C5-C6-C7 98°; C6-C7-C8-N9 170° | 0.9 |
| 4 | C4-C5-C6-C7 -113°; C6-C7-C8-N9 -164° | 11.0 |
| 5 | C4-C5-C6-C7 -121°; C6-C7-C8-N9 -166° | 12.5 |

C#CN1CO[C@H](NC(=O)c2nnn[nH]2)[C@H]1N:

| conformer | shape | ΔE (kJ/mol) |
| --- | --- | --- |
| 1 | O5-C6-N7-C8 94°; C6-N7-C8-O9 7°; N7-C8-C10-N11 2°; C6-C15-N16-H24 173° | 0.0 |
| 2 | O5-C6-N7-C8 -59°; C6-N7-C8-O9 -6°; N7-C8-C10-N11 -1°; C6-C15-N16-H24 69° | 0.9 |
| 3 | O5-C6-N7-C8 -60°; C6-N7-C8-O9 -6°; N7-C8-C10-N11 -1°; C6-C15-N16-H24 70° | 1.4 |
| 4 | O5-C6-N7-C8 167°; C6-N7-C8-O9 3°; N7-C8-C10-N11 0°; C6-C15-N16-H24 -69° | 5.9 |

C#CN1CO[C@H](NC(=O)c2nnn[nH]2)[C@@H]1N:

| conformer | shape | ΔE (kJ/mol) |
| --- | --- | --- |
| 1 | O5-C6-N7-C8 -52°; C6-N7-C8-O9 -8°; N7-C8-C10-N11 -1°; C6-C15-N16-H24 -63°; hydrogen bond N16-H···O9 2.13 Å | 0.0 |
| 2 | O5-C6-N7-C8 76°; C6-N7-C8-O9 -170°; N7-C8-C10-N11 4°; C6-C15-N16-H24 172° | 0.4 |
| 3 | O5-C6-N7-C8 74°; C6-N7-C8-O9 -170°; N7-C8-C10-N11 6°; C6-C15-N16-H24 -76° | 0.7 |
| 4 | O5-C6-N7-C8 167°; C6-N7-C8-O9 -8°; N7-C8-C10-N11 -3°; C6-C15-N16-H24 -71° | 2.4 |
| 5 | O5-C6-N7-C8 172°; C6-N7-C8-O9 -7°; N7-C8-C10-N11 -1°; C6-C15-N16-H24 179° | 2.5 |

CSN1CCN(C(C)=O)CC1:

| conformer | shape | ΔE (kJ/mol) |
| --- | --- | --- |
| 1 | C1-S2-N3-C4 -66°; C5-N6-C7-C8 -179° | 0.0 |
| 2 | C1-S2-N3-C4 -67°; C5-N6-C7-C8 -14° | 0.1 |
| 3 | C1-S2-N3-C4 117°; C5-N6-C7-C8 7° | 4.8 |
| 4 | C1-S2-N3-C4 119°; C5-N6-C7-C8 -6° | 4.9 |
| 5 | C1-S2-N3-C4 -110°; C5-N6-C7-C8 1° | 27.3 |

O=C[C@H](CCC(=O)O)C1CCC1:

| conformer | shape | ΔE (kJ/mol) |
| --- | --- | --- |
| 1 | O1-C2-C3-C4 -115°; C2-C3-C4-C5 68°; C3-C4-C5-C6 -177°; C4-C5-C6-O7 5°; C5-C6-O8-H19 -179° | 0.0 |
| 2 | O1-C2-C3-C4 113°; C2-C3-C4-C5 69°; C3-C4-C5-C6 68°; C4-C5-C6-O7 11°; C5-C6-O8-H19 -178° | 3.1 |
| 3 | O1-C2-C3-C4 15°; C2-C3-C4-C5 65°; C3-C4-C5-C6 175°; C4-C5-C6-O7 0°; C5-C6-O8-H19 -180° | 3.9 |
| 4 | O1-C2-C3-C4 -119°; C2-C3-C4-C5 67°; C3-C4-C5-C6 71°; C4-C5-C6-O7 10°; C5-C6-O8-H19 -179° | 5.2 |
| 5 | O1-C2-C3-C4 125°; C2-C3-C4-C5 -80°; C3-C4-C5-C6 59°; C4-C5-C6-O7 -134°; C5-C6-O8-H19 -179° | 5.5 |